Calculated positions (pm), a molecule relaxed and distorted. Atoms in the order of the SMILES, hydrogens last

O[C@@H](F)[C@@H](O)Cc1ccco1:

1815 zJ higher:
atom x y z
O1 -18.0 247.2 -221.7
C2 57.7 125.9 -232.1
F3 200.3 179.1 -252.3
C4 83.6 50.6 -79.7
O5 86.5 150.4 5.7
C6 -68.7 -4.6 -68.6
C7 -68.5 -105.1 79.0
C8 -122.6 -82.8 173.8
C9 -78.5 -191.6 255.5
C10 24.5 -239.9 187.8
O11 28.4 -179.1 68.5
H12 -13.1 291.8 -148.2
H13 32.6 69.0 -294.6
H14 147.3 -0.8 -92.1
H15 180.7 201.3 -6.9
H16 -92.9 -53.7 -146.8
H17 -135.3 60.0 -43.3
H18 -204.8 -1.4 215.9
H19 -91.5 -206.2 368.7
H20 70.1 -332.3 225.2

Relaxed:
atom x y z
O1 -25.3 236.8 -229.2
C2 63.9 133.1 -225.1
F3 193.0 181.3 -247.2
C4 66.9 64.6 -89.4
O5 85.7 164.2 10.1
C6 -64.2 -6.3 -59.8
C7 -59.7 -84.1 66.3
C8 -124.8 -73.8 184.8
C9 -74.7 -179.3 267.9
C10 17.0 -245.2 193.3
O11 27.7 -188.8 69.7
H12 -18.8 281.8 -144.0
H13 41.2 65.1 -306.9
H14 149.1 -7.3 -88.5
H15 176.3 195.4 3.6
H16 -87.8 -72.5 -143.5
H17 -143.8 67.7 -52.8
H18 -198.6 0.3 209.9
H19 -103.1 -202.5 369.0
H20 79.9 -330.3 211.7